Bond dissociation enthalpies of CC(C)(C)c1ccc(NO)nc1 (computed, isolated molecules, 298.15 K, some bonds left out, ±2 kJ/mol)

bond: radicals formed; bond dissociation enthalpy (kJ/mol)
C-C: [CH3] (methyl radical) + C[C](C)c1ccc(NO)nc1; 319
C-C: C[C](C)C (tert-butyl radical) + ONc1cc[c]cn1; 419
C-N: CC(C)(C)c1cc[c]nc1 + [NH]O; 354
N-O: CC(C)(C)c1ccc([NH])nc1 + [OH] (hydroxyl radical); 220
C-H: CC(C)(C)c1[c]cc(NO)nc1 + [H] (hydrogen atom); 464
C-H: CC(C)(C)c1c[c]c(NO)nc1 + [H] (hydrogen atom); 476
N-H: CC(C)(C)c1ccc([N]O)nc1 + [H] (hydrogen atom); 314
O-H: CC(C)(C)c1ccc(N[O])nc1 + [H] (hydrogen atom); 299
C-H: CC(C)(C)c1[c]nc(NO)cc1 + [H] (hydrogen atom); 445